Calculated forces (±0.2 kcal/mol/Å), one bond to hydrogen stretched or pressed. Atoms in the order of the SMILES, hydrogens last

molecule                                  bond    relaxed length (Å)  length (Å)  force on H, away from its neighbour (kcal/mol/Å)  energy above the relaxed shape (kcal/mol)
N#Cc1ccc([C@H](O)/C=C/C(=O)[C@H]2CO2)cc1  C5–H19  1.082               1.299       -95.8                                             12.7